Effects of one substituent (computed, gas phase):

**Length of the C-Si bond**

{"substituent": "trifluoromethoxy", "molecule": "FC(F)(F)O[SiH2]CCl", "length_of_the_c_si_bond_angstrom": 1.864}
{"substituent": "isopropenyl", "molecule": "C=C(C)[SiH2]CCl", "length_of_the_c_si_bond_angstrom": 1.881}
{"substituent": "H", "molecule": "[SiH3]CCl", "length_of_the_c_si_bond_angstrom": 1.877}
{"substituent": "propynyl", "molecule": "CC#C[SiH2]CCl", "length_of_the_c_si_bond_angstrom": 1.875}
{"substituent": "methoxy", "molecule": "CO[SiH2]CCl", "length_of_the_c_si_bond_angstrom": 1.874}
{"substituent": "2-furyl", "molecule": "ClC[SiH2]c1ccco1", "length_of_the_c_si_bond_angstrom": 1.876}
{"substituent": "methyl", "molecule": "C[SiH2]CCl", "length_of_the_c_si_bond_angstrom": 1.880}
{"substituent": "cyclopropyl", "molecule": "ClC[SiH2]C1CC1", "length_of_the_c_si_bond_angstrom": 1.880}

**Length of the C=O bond**

{"substituent": "hydroxymethyl", "molecule": "N#Cc1cccc(C(=O)CCO)c1", "length_of_the_c_o_bond_angstrom": 1.217}
{"substituent": "methyl", "molecule": "CCC(=O)c1cccc(C#N)c1", "length_of_the_c_o_bond_angstrom": 1.213}
{"substituent": "formyl", "molecule": "N#Cc1cccc(C(=O)CC=O)c1", "length_of_the_c_o_bond_angstrom": 1.212}
{"substituent": "carboxy", "molecule": "N#Cc1cccc(C(=O)CC(=O)O)c1", "length_of_the_c_o_bond_angstrom": 1.210}
{"substituent": "acetyl", "molecule": "CC(=O)CC(=O)c1cccc(C#N)c1", "length_of_the_c_o_bond_angstrom": 1.213}
{"substituent": "carbamoyl", "molecule": "N#Cc1cccc(C(=O)CC(N)=O)c1", "length_of_the_c_o_bond_angstrom": 1.215}
{"substituent": "fluoro", "molecule": "N#Cc1cccc(C(=O)CF)c1", "length_of_the_c_o_bond_angstrom": 1.212}
{"substituent": "bromo", "molecule": "N#Cc1cccc(C(=O)CBr)c1", "length_of_the_c_o_bond_angstrom": 1.212}

**Length of the N-S bond**

{"substituent": "H", "molecule": "O=C(O)CNS(=O)(=O)c1ccccc1", "length_of_the_n_s_bond_angstrom": 1.643}
{"substituent": "acetoxy", "molecule": "CC(=O)Oc1cccc(S(=O)(=O)NCC(=O)O)c1", "length_of_the_n_s_bond_angstrom": 1.637}
{"substituent": "chloro", "molecule": "O=C(O)CNS(=O)(=O)c1cccc(Cl)c1", "length_of_the_n_s_bond_angstrom": 1.638}
{"substituent": "hydroxy", "molecule": "O=C(O)CNS(=O)(=O)c1cccc(O)c1", "length_of_the_n_s_bond_angstrom": 1.643}
{"substituent": "carbamoyl", "molecule": "NC(=O)c1cccc(S(=O)(=O)NCC(=O)O)c1", "length_of_the_n_s_bond_angstrom": 1.643}
{"substituent": "tert-butyl", "molecule": "CC(C)(C)c1cccc(S(=O)(=O)NCC(=O)O)c1", "length_of_the_n_s_bond_angstrom": 1.645}
{"substituent": "methoxy", "molecule": "COc1cccc(S(=O)(=O)NCC(=O)O)c1", "length_of_the_n_s_bond_angstrom": 1.645}
{"substituent": "ethyl", "molecule": "CCc1cccc(S(=O)(=O)NCC(=O)O)c1", "length_of_the_n_s_bond_angstrom": 1.645}